Conformers, computed (gas phase, atoms numbered as in the SMILES, hydrogens last, ±0.4 kJ/mol)

**CO[C@@H]1CC[C@@H](S(C)(=O)=O)C[C@@H]1NC(C)=O**

conformer: shape, ΔE (kJ/mol)
- 1: C1-O2-C3-C4 -72°; C5-C6-S7-C8 -175°; C11-C12-N13-C14 62°; C12-N13-C14-C15 169°; O2 on C3 equatorial; S7 on C6 equatorial; N13 on C12 axial, 0.0
- 2: C1-O2-C3-C4 -171°; C5-C6-S7-C8 -64°; C11-C12-N13-C14 79°; C12-N13-C14-C15 170°; O2 on C3 equatorial; S7 on C6 equatorial; N13 on C12 axial, 3.8
- 3: C1-O2-C3-C4 -171°; C5-C6-S7-C8 69°; C11-C12-N13-C14 79°; C12-N13-C14-C15 172°; O2 on C3 equatorial; S7 on C6 equatorial; N13 on C12 axial, 4.6
- 4: C1-O2-C3-C4 -69°; C5-C6-S7-C8 88°; C11-C12-N13-C14 83°; C12-N13-C14-C15 -174°; O2 on C3 axial; S7 on C6 axial; N13 on C12 equatorial, 6.9
- 5: C1-O2-C3-C4 -80°; C5-C6-S7-C8 -67°; C11-C12-N13-C14 159°; C12-N13-C14-C15 173°; O2 on C3 axial; S7 on C6 axial; N13 on C12 equatorial, 7.7

**CO[C@@H]1CC[C@H](S(C)(=O)=O)C[C@H]1NC(C)=O**

- 1: C1-O2-C3-C4 -67°; C5-C6-S7-C8 -170°; C11-C12-N13-C14 -73°; C12-N13-C14-C15 -169°; O2 on C3 equatorial; S7 on C6 axial; N13 on C12 equatorial, 0.0
- 2: C1-O2-C3-C4 -161°; C5-C6-S7-C8 -66°; C11-C12-N13-C14 -89°; C12-N13-C14-C15 175°; O2 on C3 axial; S7 on C6 equatorial; N13 on C12 axial, 8.9
- 3: C1-O2-C3-C4 -82°; C5-C6-S7-C8 64°; C11-C12-N13-C14 66°; C12-N13-C14-C15 173°; O2 on C3 equatorial; S7 on C6 axial; N13 on C12 equatorial, 9.4
- 4: C1-O2-C3-C4 -70°; C5-C6-S7-C8 -90°; C11-C12-N13-C14 -81°; C12-N13-C14-C15 -168°; O2 on C3 equatorial; S7 on C6 axial; N13 on C12 equatorial, 14.1
- 5: C1-O2-C3-C4 -80°; C5-C6-S7-C8 167°; C11-C12-N13-C14 52°; C12-N13-C14-C15 176°, 16.9